Tautomeric equilibria, computed (gas phase, 298.15 K, ±2 kJ/mol)

tautomer A: tautomer B; ΔH (A to B) (kJ/mol); ΔG (A to B) (kJ/mol)
COCOC(=O)C(N)Br: COCOC(O)C(=N)Br; 75.8; 77.2
COCOC(=O)C(N)Br: COCOC(O)=C(N)Br; 108.8; 109.3
COCOC(=O)C(N)C(=O)OC: COCOC(=O)C(=N)C(O)OC; 87.7; 88.1
COCOC(=O)C(N)C(=O)OC: COCOC(=O)C(N)=C(O)OC; 47.0; 49.3
COCOC(=O)C(N)C(=O)OC: COCOC(O)C(=N)C(=O)OC; 69.2; 71.9
COCOC(=O)C(N)C(=O)OC: COCOC(O)=C(N)C(=O)OC; 46.2; 48.3
COCOC(=O)C(N)C(C)(C)C: COCOC(O)C(=N)C(C)(C)C; 71.8; 73.1
COCOC(=O)C(N)C(C)(C)C: COCOC(O)=C(N)C(C)(C)C; 107.6; 107.9
COCOC(=O)C(N)C(C)C: COCOC(O)=C(N)C(C)C; 97.4; 98.3
COCOC(=O)C(N)C(C)C: COCOC(O)C(=N)C(C)C; 70.0; 73.7
COCOC(=O)C(N)C(C)C: COCOC(O)C(N)=C(C)C; 83.4; 81.6